Calculated conformers (isolated molecules, atoms numbered as in the SMILES, hydrogens last, from a machine-learned potential, ±0.4 kJ/mol)

CC(=O)O/C=C(\C)N:

{"conformer": "1", "shape": "C1-C2-O4-C5 178°; C2-O4-C5-C6 172°; C5-C6-N8-H16 138°", "delta_e_kj_per_mol": 0.00}
{"conformer": "2", "shape": "C1-C2-O4-C5 0°; C2-O4-C5-C6 108°; C5-C6-N8-H16 -143°", "delta_e_kj_per_mol": 22.79}
{"conformer": "3", "shape": "C1-C2-O4-C5 2°; C2-O4-C5-C6 -101°; C5-C6-N8-H16 143°", "delta_e_kj_per_mol": 22.79}
{"conformer": "4", "shape": "C1-C2-O4-C5 0°; C2-O4-C5-C6 -126°; C5-C6-N8-H16 -142°", "delta_e_kj_per_mol": 23.59}

CC(=O)O/C=C(\C)OC(C)=O:

{"conformer": "1", "shape": "C1-C2-O4-C5 178°; C2-O4-C5-C6 177°; C5-C6-O8-C9 -110°; C6-O8-C9-C10 -178°", "delta_e_kj_per_mol": 0.00}
{"conformer": "2", "shape": "C1-C2-O4-C5 -180°; C2-O4-C5-C6 -173°; C5-C6-O8-C9 -92°; C6-O8-C9-C10 6°", "delta_e_kj_per_mol": 21.25}

CC(=O)O/C=C(/C)P(C)C:

{"conformer": "1", "shape": "C1-C2-O4-C5 179°; C2-O4-C5-C6 -177°; C5-C6-P8-C9 -165°", "delta_e_kj_per_mol": 0.00}
{"conformer": "2", "shape": "C1-C2-O4-C5 -178°; C2-O4-C5-C6 -167°; C5-C6-P8-C9 167°", "delta_e_kj_per_mol": 0.91}
{"conformer": "3", "shape": "C1-C2-O4-C5 -179°; C2-O4-C5-C6 -177°; C5-C6-P8-C9 -52°", "delta_e_kj_per_mol": 5.19}
{"conformer": "4", "shape": "C1-C2-O4-C5 -2°; C2-O4-C5-C6 100°; C5-C6-P8-C9 67°", "delta_e_kj_per_mol": 23.37}
{"conformer": "5", "shape": "C1-C2-O4-C5 1°; C2-O4-C5-C6 -130°; C5-C6-P8-C9 48°", "delta_e_kj_per_mol": 24.56}

CC(=O)O/C=C(\C)P(C)C:

{"conformer": "1", "shape": "C1-C2-O4-C5 180°; C2-O4-C5-C6 -179°; C5-C6-P8-C9 131°", "delta_e_kj_per_mol": 0.00}
{"conformer": "2", "shape": "C1-C2-O4-C5 -180°; C2-O4-C5-C6 179°; C5-C6-P8-C9 124°", "delta_e_kj_per_mol": 0.06}
{"conformer": "3", "shape": "C1-C2-O4-C5 -178°; C2-O4-C5-C6 -177°; C5-C6-P8-C9 -124°", "delta_e_kj_per_mol": 0.14}
{"conformer": "4", "shape": "C1-C2-O4-C5 -179°; C2-O4-C5-C6 -179°; C5-C6-P8-C9 -15°", "delta_e_kj_per_mol": 2.38}